# Geometry of C[C@@H](N[C@@H]1CCCN[C@H]1F)c1ncnc(N)n1, C10H17FN6 (calculated, isolated molecules, Å, at the energy minimum)

Rotational constants (GHz): 0.790, 0.280, 0.271

34
C10H17FN6
H -0.980 1.266 3.327
H -0.104 0.491 0.813
C 2.982 -1.240 0.583
C 1.310 -0.957 -0.881
H -1.278 -2.634 -2.349
C 3.385 -0.258 -1.380
N -2.539 2.083 0.523
H 3.336 -1.593 1.544
H -1.419 -0.881 2.443
H -2.894 -0.366 1.635
H 3.865 0.758 -3.060
N 3.882 -0.670 -0.203
H 5.162 0.541 -1.926
H -0.388 -0.350 -1.967
C -1.880 2.453 1.771
H -2.864 2.875 -0.011
C -1.873 -0.068 1.874
H -0.775 -1.865 0.486
N 4.244 0.304 -2.252
C -1.780 1.201 -0.275
N -1.064 -1.141 -0.162
H 0.419 -2.525 -2.865
H -0.859 2.808 1.596
C -0.137 -1.159 -1.281
F -0.748 1.896 -0.972
C -1.110 0.118 0.572
C -1.867 1.226 2.694
H -2.399 0.766 -1.057
C -0.254 -2.493 -2.010
H -2.735 1.242 3.351
N 2.107 -0.376 -1.768
N 1.689 -1.420 0.317
H -2.436 3.271 2.224
H 0.005 -3.310 -1.335